## Bond strengths of N#CC1CCC(CN)C1 (computed, isolated molecules, 298.15 K, from a machine-learned potential, ±2 kJ/mol)

| bond | radicals formed | bond dissociation enthalpy (kJ/mol) |
| --- | --- | --- |
| C-C | [C]#N + NCC1C[CH]CC1 | 494 |
| N-H | N#CC1CCC(C[NH])C1 + hydrogen atom ([H]) | 414 |
| C-H | N#CC1[CH]CC(CN)C1 + hydrogen atom ([H]) | 409 |
| C-H | N#CC1[CH]C(CN)CC1 + hydrogen atom ([H]) | 409 |
| C-H | N#CC1C[CH]C(CN)C1 + hydrogen atom ([H]) | 403 |
| C-H | N#CC1CC[C](CN)C1 + hydrogen atom ([H]) | 400 |
| C-H | N#CC1CCC([CH]N)C1 + hydrogen atom ([H]) | 385 |
| C-H | N#C[C]1CCC(CN)C1 + hydrogen atom ([H]) | 368 |
| C-N | [CH2]C1CCC(C#N)C1 + amino radical ([NH2]) | 359 |
| C-C | N#CC1C[CH]CC1 + [CH2]N | 331 |